## Proton affinities of CC(C)C=CCN(C)C, calculated (gas phase, 298.15 K, from a machine-learned potential, ±0.02 eV)

ion formed: atom, proton affinity (eV)
CC(C)C=CC[NH+](C)C: N, 10.052